Computed bond dissociation enthalpies (gas phase, 298.15 K, from a machine-learned potential, ±0.02 eV):

C=Cc1cccc(CCCO)c1:

bond	radicals formed	bond dissociation enthalpy (eV)
C-C	[CH]=C + OCCCc1c[c]ccc1	5.021
C-C	C=Cc1c[c]ccc1 + [CH2]CCO	4.496
C-C	[CH2]c1cccc(C=C)c1 + [CH2]CO	3.394
C-C	[CH2]Cc1cccc(C=C)c1 + [CH2]O	3.803
C-O	[CH2]CCc1cccc(C=C)c1 + [OH]	4.118
C-H	[CH]=Cc1cccc(CCCO)c1 + [H]	4.852
C-H	C=[C]c1cccc(CCCO)c1 + [H]	4.487
C-H	C=Cc1[c]ccc(CCCO)c1 + [H]	4.878
C-H	C=Cc1c[c]cc(CCCO)c1 + [H]	4.877
C-H	C=Cc1cc[c]c(CCCO)c1 + [H]	4.887
C-H	C=Cc1cccc([CH]CCO)c1 + [H]	3.847
C-H	C=Cc1cccc(C[CH]CO)c1 + [H]	4.333
C-H	C=Cc1cccc(CC[CH]O)c1 + [H]	4.142
O-H	C=Cc1cccc(CCC[O])c1 + [H]	4.549
C-H	C=Cc1[c]c(CCCO)ccc1 + [H]	4.875

C=CCCCON=O:

bond	radicals formed	bond dissociation enthalpy (eV)
C-C	[CH]=C + [CH2]CCON=O	4.371
C-C	[CH2]C=C + [CH2]CON=O	3.297
C-C	[CH2]CC=C + [CH2]ON=O	3.836
C-O	[CH2]CCC=C + [O]N=O	2.633
N-O	C=CCCC[O] + [N]=O	1.807
C-H	[CH]=CCCCON=O + [H]	4.835
C-H	C=[C]CCCON=O + [H]	4.669
C-H	C=C[CH]CCON=O + [H]	3.725
C-H	C=CC[CH]CON=O + [H]	4.344
C-H	C=CCC[CH]ON=O + [H]	4.199

C=C(C)C(N)(O)COC:

bond	radicals formed	bond dissociation enthalpy (eV)
C-C	C=[C]C(N)(O)COC + [CH3]	4.410
C-C	C=[C]C + COC[C](N)O	4.079
C-N	C=C(C)[C](O)COC + [NH2]	3.271
C-O	C=C(C)[C](N)COC + [OH]	3.596
C-C	C=C(C)[C](N)O + [CH2]OC	3.062
C-O	[CH2]C(N)(O)C(=C)C + C[O]	3.843
C-O	C=C(C)C(N)(O)C[O] + [CH3]	3.638
C-H	[CH]=C(C)C(N)(O)COC + [H]	4.856
C-H	[CH2]C(=C)C(N)(O)COC + [H]	3.820
N-H	C=C(C)C([NH])(O)COC + [H]	4.507
O-H	C=C(C)C(N)([O])COC + [H]	4.675
C-H	C=C(C)C(N)(O)[CH]OC + [H]	4.222
C-H	[CH2]OCC(N)(O)C(=C)C + [H]	4.204

C=CCC(CN)CCS(C)(=O)=O:

bond	radicals formed	bond dissociation enthalpy (eV)
C-C	[CH]=C + [CH2]C(CN)CCS(C)(=O)=O	4.324
C-C	[CH2]C=C + CS(=O)(=O)CC[CH]CN	3.117
C-C	C=CC[CH]CCS(C)(=O)=O + [CH2]N	3.523
C-N	[CH2]C(CC=C)CCS(C)(=O)=O + [NH2]	3.732
C-C	C=CC[CH]CN + [CH2]CS(C)(=O)=O	3.816
C-C	[CH2]C(CN)CC=C + [CH2]S(C)(=O)=O	4.020
C-S	[CH2]CC(CN)CC=C + C[S](=O)=O	3.161
C-S	C=CCC(CN)CC[S](=O)=O + [CH3]	3.111
C-H	[CH]=CCC(CN)CCS(C)(=O)=O + [H]	4.825
C-H	C=[C]CC(CN)CCS(C)(=O)=O + [H]	4.629
C-H	C=C[CH]C(CN)CCS(C)(=O)=O + [H]	3.716
C-H	C=CC[C](CN)CCS(C)(=O)=O + [H]	4.224
C-H	C=CCC([CH]N)CCS(C)(=O)=O + [H]	3.914
N-H	C=CCC(C[NH])CCS(C)(=O)=O + [H]	4.331
C-H	C=CCC([CH]CS(C)(=O)=O)CN + [H]	4.100
C-H	C=CCC(CN)C[CH]S(C)(=O)=O + [H]	4.273
C-H	[CH2]S(=O)(=O)CCC(CN)CC=C + [H]	4.520